Computed reaction enthalpies from bond strengths (gas phase, 298.15 K, bond dissociation enthalpies in kcal/mol, machine-learned potential, ±0.5 kcal/mol)

N#CC(=O)C=O + hydrogen chloride, Cl -> N#CC(=O)Cl + formaldehyde, C=O: ΔH 6.2 kcal/mol
  broken: C-C in N#CC(=O)C=O 71.3, Cl-H in hydrogen chloride, Cl 103.0
  formed: C-Cl in N#CC(=O)Cl 80.0, C-H in formaldehyde, C=O 88.1

NC(=O)C(=O)C=O + hydrogen bromide, Br -> NC(=O)C(=O)Br + formaldehyde, C=O: ΔH 1.4 kcal/mol
  broken: C-C in NC(=O)C(=O)C=O 71.0, Br-H in hydrogen bromide, Br 87.2
  formed: C-Br in NC(=O)C(=O)Br 68.7, C-H in formaldehyde, C=O 88.1

NC(=O)C(=O)CC(=O)O + hydrogen chloride, Cl -> O=C(O)CC(=O)C(=O)Cl + ammonia, N: ΔH 17.4 kcal/mol
  broken: C-N in NC(=O)C(=O)CC(=O)O 100.4, Cl-H in hydrogen chloride, Cl 103.0
  formed: C-Cl in O=C(O)CC(=O)C(=O)Cl 78.8, N-H in ammonia, N 107.2